## Acidities, computed (gas phase, 298.15 K, machine-learned potential, ±0.5 kcal/mol)

### O=C(O)CC1CCN=N1

ion formed	atom	deprotonation enthalpy (kcal/mol)
O=C([O-])CC1CCN=N1	O	338.4
O=C(O)[CH-]C1CCN=N1	C	359.9

### CC(=O)c1coc(C(C)=O)n1

ion formed	atom	deprotonation enthalpy (kcal/mol)
[CH2-]C(=O)c1nc(C(C)=O)co1	C	352.3
[CH2-]C(=O)c1coc(C(C)=O)n1	C	355.3

### COC(=O)c1cccc(C(=O)NCCl)c1

ion formed	atom	deprotonation enthalpy (kcal/mol)
COC(=O)c1cccc(C(=O)[N-]CCl)c1	N	339.0